# Conformers, computed (gas phase, atoms numbered as in the SMILES, hydrogens last, from a machine-learned potential, ±0.1 kcal/mol)

## O=C(O)c1cccc(C(=O)OCCO)c1

| conformer | shape | ΔE (kcal/mol) |
| --- | --- | --- |
| 1 | O1-C2-O3-H16 0°; O1-C2-C4-C5 0°; C7-C8-C9-O10 -179°; C8-C9-O11-C12 -176°; C9-O11-C12-C13 -73°; hydrogen bond O14-H···O10 1.93 Å | 0.00 |
| 2 | O1-C2-O3-H16 0°; O1-C2-C4-C5 0°; C7-C8-C9-O10 3°; C8-C9-O11-C12 -180°; C9-O11-C12-C13 -86° | 0.35 |
| 3 | O1-C2-O3-H16 0°; O1-C2-C4-C5 0°; C7-C8-C9-O10 177°; C8-C9-O11-C12 180°; C9-O11-C12-C13 179° | 0.40 |
| 4 | O1-C2-O3-H16 0°; O1-C2-C4-C5 179°; C7-C8-C9-O10 175°; C8-C9-O11-C12 180°; C9-O11-C12-C13 85° | 0.88 |
| 5 | O1-C2-O3-H16 0°; O1-C2-C4-C5 -1°; C7-C8-C9-O10 1°; C8-C9-O11-C12 -179°; C9-O11-C12-C13 82° | 1.41 |

## O=C(O)c1cccc(C(=O)OCCl)c1

| conformer | shape | ΔE (kcal/mol) |
| --- | --- | --- |
| 1 | O1-C2-O3-H15 0°; O1-C2-C4-C5 0°; C7-C8-C9-O10 -1°; C8-C9-O11-C12 179°; C9-O11-C12-Cl13 -179° | 0.00 |
| 2 | O1-C2-O3-H15 0°; O1-C2-C4-C5 1°; C7-C8-C9-O10 -180°; C8-C9-O11-C12 -180°; C9-O11-C12-Cl13 180° | 0.07 |
| 3 | O1-C2-O3-H15 0°; O1-C2-C4-C5 -179°; C7-C8-C9-O10 1°; C8-C9-O11-C12 -180°; C9-O11-C12-Cl13 179° | 0.23 |
| 4 | O1-C2-O3-H15 0°; O1-C2-C4-C5 2°; C7-C8-C9-O10 178°; C8-C9-O11-C12 177°; C9-O11-C12-Cl13 -146° | 0.36 |
| 5 | O1-C2-O3-H15 0°; O1-C2-C4-C5 179°; C7-C8-C9-O10 180°; C8-C9-O11-C12 -180°; C9-O11-C12-Cl13 180° | 0.38 |